## Calculated reaction energies (isolated molecules, 298.15 K, ±0.02 to 0.05 eV)

| reaction | type | reaction enthalpy (eV) | Gibbs energy of reaction (eV) | log10 K |
| --- | --- | --- | --- | --- |
| CC(=O)NCNC(=O)NCC(N)=O + chlorine, ClCl → NC(=O)CNC(=O)NCNC(=O)CCl + hydrogen chloride, Cl | chlorination of a saturated carbon | -1.131 | -1.073 | 18.1 |
| CC(=O)NCNC(=O)NCC(N)=O + methane, C → acetamide, CC(N)=O + CNC(=O)NCNC(C)=O | exchange of groups with methane | 0.251 | 0.050 | -0.8 |
| CC(=O)NCNC(=O)NCC(N)=O + water, O → CC(=O)NCNC(=O)O + NCC(N)=O | hydrolysis of the C(=O)-N bond | 0.202 | 0.095 | -1.6 |
| CC(=O)NCNC(=O)NCC(N)=O + chlorine, ClCl → CC(=O)NC(Cl)NC(=O)NCC(N)=O + hydrogen chloride, Cl | chlorination of a saturated carbon | -1.211 | -1.185 | 20.0 |
| CC(=O)NCNC(=O)NCC(N)=O + water, O → acetic acid, CC(=O)O + NCNC(=O)NCC(N)=O | hydrolysis of the C(=O)-N bond | 0.283 | 0.229 | -3.9 |
| C=CCC(N)(O)CC(=O)O → C=CCC(N)=CC(=O)O + water, O | loss of water | 0.157 | -0.349 | 5.9 |
| C=CCC(N)(O)CC(=O)O + 1,3-butadiene, C=CC=C → NC(O)(CC(=O)O)CC1CC=CCC1 | Diels-Alder reaction with 1,3-butadiene | -1.615 | -0.954 | 16.1 |
| C=CCC(N)(O)CC(=O)O + chlorine, ClCl → C=CCC(N)(O)C(Cl)C(=O)O + hydrogen chloride, Cl | chlorination of a saturated carbon | -1.057 | -1.028 | 17.4 |
| C=CCC(N)(O)CC(=O)O + bromine, BrBr → NC(O)(CC(=O)O)CC(Br)CBr | addition of bromine to the C=C bond | -1.158 | -0.649 | 11.0 |
| C=CCC(N)(O)CC(=O)O + water, O → CC(O)CC(N)(O)CC(=O)O | addition of water to the C=C bond | -0.533 | -0.027 | 0.5 |
| C=CCC(N)(O)CC(=O)O + water, O → NC(O)(CCCO)CC(=O)O | addition of water to the C=C bond | -0.347 | 0.184 | -3.1 |
| C=CCC(N)(O)CC(=O)O + methane, C → propene, C=CC + CC(N)(O)CC(=O)O | exchange of groups with methane | 0.090 | -0.006 | 0.1 |
| C=CCC(N)(O)CC(=O)O → C=CC=C(N)CC(=O)O + water, O | loss of water | 0.417 | -0.105 | 1.8 |
| O=C(O)CC(=O)CC1CC1 + hydrogen cyanide, C#N → N#CC(O)(CC(=O)O)CC1CC1 | addition of hydrogen cyanide to the carbonyl group | -0.606 | -0.102 | 1.7 |
| O=C(O)CC(=O)CC1CC1 + hydrogen, [H][H] → CCCCC(=O)CC(=O)O | opening of the three-membered ring with hydrogen | -1.595 | -1.254 | 21.2 |
| O=C(O)CC(=O)CC1CC1 + hydrogen, [H][H] → O=C(O)CC(O)CC1CC1 | hydrogenation of the C=O bond | -0.780 | -0.392 | 6.6 |
| O=C(O)CC(=O)CC1CC1 + methanol, CO → COC(=O)CC(=O)CC1CC1 + water, O | esterification with methanol | -0.216 | -0.166 | 2.8 |
| O=C(O)CC(=O)CC1CC1 → (2-oxopropyl)cyclopropane, CC(=O)CC1CC1 + carbon dioxide, O=C=O | loss of carbon dioxide | -0.378 | -0.881 | 14.9 |
| O=C(O)CC(=O)CC1CC1 + methane, C → (2-oxopropyl)cyclopropane, CC(=O)CC1CC1 + acetic acid, CC(=O)O | exchange of groups with methane | 0.017 | -0.140 | 2.4 |
| O=C(O)CC(=O)CC1CC1 + methylamine, CN → CNC(=O)CC(=O)CC1CC1 + water, O | condensation of the acid with methylamine | -0.395 | -0.373 | 6.3 |
| O=C(O)CC(=O)CC1CC1 + methanol, CO → COC(O)(CC(=O)O)CC1CC1 | addition of methanol to the carbonyl group | -0.549 | 0.034 | -0.6 |
| O=CN1CC(Cc2ccccc2)CC1=O + chlorine, ClCl → O=CN1CC(Cc2ccc(Cl)cc2)CC1=O + hydrogen chloride, Cl | chlorination of the aromatic ring | -1.263 | -1.233 | 20.8 |
| O=CN1CC(Cc2ccccc2)CC1=O + chlorine, ClCl → O=CN1CC(Cc2ccccc2)C(Cl)C1=O + hydrogen chloride, Cl | chlorination of a saturated carbon | -1.153 | -1.121 | 18.9 |
| O=CN1CC(Cc2ccccc2)CC1=O + nitric acid, O[N+](=O)[O-] → O=CN1CC(Cc2cccc([N+](=O)[O-])c2)CC1=O + water, O | nitration of the aromatic ring with nitric acid | -1.310 | -1.234 | 20.9 |
| O=CN1CC(Cc2ccccc2)CC1=O + methane, C → CC1CC(=O)N(C=O)C1 + toluene, Cc1ccccc1 | exchange of groups with methane | 0.138 | -0.007 | 0.1 |
| O=CN1CC(Cc2ccccc2)CC1=O + chlorine, ClCl → O=CN1CC(Cc2cccc(Cl)c2)CC1=O + hydrogen chloride, Cl | chlorination of the aromatic ring | -1.265 | -1.239 | 20.9 |
| O=CN1CC(Cc2ccccc2)CC1=O + nitric acid, O[N+](=O)[O-] → O=CN1CC(Cc2ccc([N+](=O)[O-])cc2)CC1=O + water, O | nitration of the aromatic ring with nitric acid | -1.303 | -1.232 | 20.8 |
| O=CN1CC(Cc2ccccc2)CC1=O + hydrogen peroxide, OO → O=C(O)N1CC(Cc2ccccc2)CC1=O + water, O | oxidation of the C(=O)-H group with hydrogen peroxide | -3.713 | -3.596 | 60.8 |
| O=CN1CC(Cc2ccccc2)CC1=O + chlorine, ClCl → O=CN1C(=O)CC(Cc2ccccc2)C1Cl + hydrogen chloride, Cl | chlorination of a saturated carbon | -1.323 | -1.270 | 21.5 |
| NC(=O)C1CC(C=O)OC1=O + chlorine, ClCl → NC(=O)C1C(=O)OC(C=O)C1Cl + hydrogen chloride, Cl | chlorination of a saturated carbon | -1.151 | -1.118 | 18.9 |
| NC(=O)C1CC(C=O)OC1=O + hydroxylamine, NO → NC(=O)C1CC(C=NO)OC1=O + water, O | oxime formation | -0.627 | -0.546 | 9.2 |
| NC(=O)C1CC(C=O)OC1=O + water, O → ammonia, N + O=CC1CC(C(=O)O)C(=O)O1 | hydrolysis of the C(=O)-N bond | 0.214 | 0.230 | -3.9 |
| NC(=O)C1CC(C=O)OC1=O + methane, C → formaldehyde, C=O + CC1CC(C(N)=O)C(=O)O1 | exchange of groups with methane | 0.217 | 0.183 | -3.1 |
| NC(=O)C1CC(C=O)OC1=O + hydrogen cyanide, C#N → N#CC(O)C1CC(C(N)=O)C(=O)O1 | addition of hydrogen cyanide to the carbonyl group | -0.717 | -0.206 | 3.5 |
| NC(=O)C1CC(C=O)OC1=O + water, O → NC(=O)C1CC(C(O)O)OC1=O | hydration of the carbonyl group | -0.541 | -0.010 | 0.2 |
| NC(=O)C1CC(C=O)OC1=O + chlorine, ClCl → NC(=O)C1CC(Cl)(C=O)OC1=O + hydrogen chloride, Cl | chlorination of a saturated carbon | -1.303 | -1.264 | 21.4 |
| NC(=O)C1CC(C=O)OC1=O + methylamine, CN → CN=CC1CC(C(N)=O)C(=O)O1 + water, O | imine formation with methylamine | -0.322 | -0.255 | 4.3 |
| O=P(O)(O)c1cccc(CO)c1 + chlorine, ClCl → O=P(O)(O)c1cc(CO)ccc1Cl + hydrogen chloride, Cl | chlorination of the aromatic ring | -1.213 | -1.200 | 20.3 |
| O=P(O)(O)c1cccc(CO)c1 + nitric acid, O[N+](=O)[O-] → O=[N+]([O-])c1cc(CO)cc(P(=O)(O)O)c1 + water, O | nitration of the aromatic ring with nitric acid | -1.237 | -1.180 | 19.9 |
| O=P(O)(O)c1cccc(CO)c1 + methane, C → methanol, CO + Cc1cccc(P(=O)(O)O)c1 | exchange of groups with methane | 0.192 | 0.083 | -1.4 |
| O=P(O)(O)c1cccc(CO)c1 + nitric acid, O[N+](=O)[O-] → O=[N+]([O-])c1ccc(CO)cc1P(=O)(O)O + water, O | nitration of the aromatic ring with nitric acid | -1.235 | -1.146 | 19.4 |
| O=P(O)(O)c1cccc(CO)c1 → O=Cc1cccc(P(=O)(O)O)c1 + hydrogen, [H][H] | loss of hydrogen from the alcohol | 0.621 | 0.258 | -4.4 |
| O=P(O)(O)c1cccc(CO)c1 + chlorine, ClCl → O=P(O)(O)c1ccc(Cl)c(CO)c1 + hydrogen chloride, Cl | chlorination of the aromatic ring | -1.278 | -1.248 | 21.1 |
| O=P(O)(O)c1cccc(CO)c1 + chlorine, ClCl → O=P(O)(O)c1cccc(C(O)Cl)c1 + hydrogen chloride, Cl | chlorination of a saturated carbon | -1.425 | -1.382 | 23.4 |
| C=CC=C(OC)C(=O)c1ccco1 + water, O → C=CC=C(OC)C(O)(O)c1ccco1 | hydration of the carbonyl group | -0.059 | 0.436 | -7.4 |
| C=CC=C(OC)C(=O)c1ccco1 + bromine, BrBr → COC(=CC(Br)CBr)C(=O)c1ccco1 | addition of bromine to the C=C bond | -1.112 | -0.586 | 9.9 |
| C=CC=C(OC)C(=O)c1ccco1 + bromine, BrBr → C=CC(Br)C(Br)(OC)C(=O)c1ccco1 | addition of bromine to the C=C bond | -0.797 | -0.274 | 4.6 |
| C=CC=C(OC)C(=O)c1ccco1 + hydrogen, [H][H] → CCC=C(OC)C(=O)c1ccco1 | hydrogenation of the C=C bond | -1.129 | -0.772 | 13.1 |
| C=CC=C(OC)C(=O)c1ccco1 + chlorine, ClCl → C=CC=C(OC)C(=O)c1ccc(Cl)o1 + hydrogen chloride, Cl | chlorination of the aromatic ring | -1.149 | -1.118 | 18.9 |
| C=CC=C(OC)C(=O)c1ccco1 + hydrogen bromide, Br → C=CCC(Br)(OC)C(=O)c1ccco1 | addition of hydrogen bromide to the C=C bond | -0.447 | 0.019 | -0.3 |
| C=CC=C(OC)C(=O)c1ccco1 + methylamine, CN → C=CC=C(OC)C(=NC)c1ccco1 + water, O | imine formation with methylamine | -0.131 | -0.076 | 1.3 |
| C=CC=C(OC)C(=O)c1ccco1 + hydrogen chloride, Cl → C=CC(Cl)C(OC)C(=O)c1ccco1 | addition of hydrogen chloride to the C=C bond | -0.305 | 0.158 | -2.7 |
| CN(C)c1cc([N+](=O)[O-])ccn1 + chlorine, ClCl → CN(CCl)c1cc([N+](=O)[O-])ccn1 + hydrogen chloride, Cl | chlorination of a saturated carbon | -1.390 | -1.332 | 22.5 |
| CN(C)c1cc([N+](=O)[O-])ccn1 + 3 hydrogen, [H][H] → CN(C)c1cc(N)ccn1 + 2 water, O | reduction of the nitro group with hydrogen | -4.882 | -4.732 | 80.0 |
| CN(C)c1cc([N+](=O)[O-])ccn1 + chlorine, ClCl → CN(C)c1cc([N+](=O)[O-])c(Cl)cn1 + hydrogen chloride, Cl | chlorination of the aromatic ring | -0.947 | -0.930 | 15.7 |
| CN(C)c1cc([N+](=O)[O-])ccn1 + chlorine, ClCl → CN(C)c1nccc([N+](=O)[O-])c1Cl + hydrogen chloride, Cl | chlorination of the aromatic ring | -0.780 | -0.734 | 12.4 |
| CN(C)c1cc([N+](=O)[O-])ccn1 + nitric acid, O[N+](=O)[O-] → CN(C)c1nccc([N+](=O)[O-])c1[N+](=O)[O-] + water, O | nitration of the aromatic ring with nitric acid | -0.651 | -0.560 | 9.5 |
| CN(C)c1cc([N+](=O)[O-])ccn1 + nitric acid, O[N+](=O)[O-] → CN(C)c1cc([N+](=O)[O-])cc([N+](=O)[O-])n1 + water, O | nitration of the aromatic ring with nitric acid | -1.210 | -1.159 | 19.6 |
| NCCC=CC[N+](=O)[O-] + hydrogen chloride, Cl → NCCCC(Cl)C[N+](=O)[O-] | addition of hydrogen chloride to the C=C bond | -0.597 | -0.164 | 2.8 |
| NCCC=CC[N+](=O)[O-] + chlorine, ClCl → NC(Cl)CC=CC[N+](=O)[O-] + hydrogen chloride, Cl | chlorination of a saturated carbon | -1.553 | -1.553 | 26.3 |
| NCCC=CC[N+](=O)[O-] + methane, C → CC=CC[N+](=O)[O-] + ethylamine, CCN | exchange of groups with methane | 0.141 | -0.002 | 0.0 |
| NCCC=CC[N+](=O)[O-] + bromine, BrBr → NCCC(Br)C(Br)C[N+](=O)[O-] | addition of bromine to the C=C bond | -1.155 | -0.664 | 11.2 |
| NCCC=CC[N+](=O)[O-] + methane, C → C=CCCN + CC[N+](=O)[O-] | exchange of groups with methane | 0.181 | 0.048 | -0.8 |
| NCCC=CC[N+](=O)[O-] + 1,3-butadiene, C=CC=C → NCCC1CC=CCC1C[N+](=O)[O-] | Diels-Alder reaction with 1,3-butadiene | -1.673 | -1.046 | 17.7 |
| NCCC=CC[N+](=O)[O-] + hydrogen bromide, Br → NCCC(Br)CC[N+](=O)[O-] | addition of hydrogen bromide to the C=C bond | -0.746 | -0.270 | 4.6 |
| NCCC=CC[N+](=O)[O-] + 3 hydrogen, [H][H] → NCC=CCCN + 2 water, O | reduction of the nitro group with hydrogen | -4.458 | -4.358 | 73.7 |
| FC12CCCCC1CCC2 + chlorine, ClCl → FC12CCCC1CCC(Cl)C2 + hydrogen chloride, Cl | chlorination of a saturated carbon | -1.231 | -1.198 | 20.3 |
| FC12CCCCC1CCC2 + chlorine, ClCl → FC12CCCC1CC(Cl)CC2 + hydrogen chloride, Cl | chlorination of a saturated carbon | -1.399 | -1.369 | 23.1 |
| CCc1c[nH]c2cc(F)ccc12 + chlorine, ClCl → CCc1c(Cl)[nH]c2cc(F)ccc12 + hydrogen chloride, Cl | chlorination of the aromatic ring | -1.231 | -1.219 | 20.6 |
| CCc1c[nH]c2cc(F)ccc12 + methane, C → ethane, CC + Cc1c[nH]c2cc(F)ccc12 | exchange of groups with methane | 0.104 | 0.063 | -1.1 |
| CCc1c[nH]c2cc(F)ccc12 + chlorine, ClCl → Fc1ccc2c(CCCl)c[nH]c2c1 + hydrogen chloride, Cl | chlorination of a saturated carbon | -1.265 | -1.244 | 21.0 |
| CCc1c[nH]c2cc(F)ccc12 + nitric acid, O[N+](=O)[O-] → CCc1c[nH]c2cc(F)cc([N+](=O)[O-])c12 + water, O | nitration of the aromatic ring with nitric acid | -1.178 | -1.097 | 18.5 |
| CCc1c[nH]c2cc(F)ccc12 + chlorine, ClCl → CCc1c[nH]c2cc(F)c(Cl)cc12 + hydrogen chloride, Cl | chlorination of the aromatic ring | -1.156 | -1.135 | 19.2 |
| CCc1c[nH]c2cc(F)ccc12 + chlorine, ClCl → CC(Cl)c1c[nH]c2cc(F)ccc12 + hydrogen chloride, Cl | chlorination of a saturated carbon | -1.337 | -1.296 | 21.9 |
| CCc1c[nH]c2cc(F)ccc12 + nitric acid, O[N+](=O)[O-] → CCc1c([N+](=O)[O-])[nH]c2cc(F)ccc12 + water, O | nitration of the aromatic ring with nitric acid | -1.341 | -1.269 | 21.4 |
| O=C(Oc1cccnc1)C(=Cc1ccon1)n1nccn1 + water, O → O=C(Oc1cccnc1)C(O)(Cc1ccon1)n1nccn1 | addition of water to the C=C bond | -0.689 | -0.179 | 3.0 |
| O=C(Oc1cccnc1)C(=Cc1ccon1)n1nccn1 + bromine, BrBr → O=C(Oc1cccnc1)C(Br)(C(Br)c1ccon1)n1nccn1 | addition of bromine to the C=C bond | -0.636 | -0.090 | 1.5 |
| O=C(Oc1cccnc1)C(=Cc1ccon1)n1nccn1 + hydrogen bromide, Br → O=C(Oc1cccnc1)C(Br)(Cc1ccon1)n1nccn1 | addition of hydrogen bromide to the C=C bond | -0.485 | 0.004 | -0.1 |
| O=C(Oc1cccnc1)C(=Cc1ccon1)n1nccn1 + hydrogen chloride, Cl → O=C(Oc1cccnc1)C(Cl)(Cc1ccon1)n1nccn1 | addition of hydrogen chloride to the C=C bond | -0.424 | 0.062 | -1.0 |
| O=C(Oc1cccnc1)C(=Cc1ccon1)n1nccn1 + hydrogen chloride, Cl → O=C(Oc1cccnc1)C(C(Cl)c1ccon1)n1nccn1 | addition of hydrogen chloride to the C=C bond | -0.438 | 0.032 | -0.5 |
| O=C(Oc1cccnc1)C(=Cc1ccon1)n1nccn1 + methane, C → C(=Cn1nccn1)c1ccon1 + 3-acetoxypyridine, CC(=O)Oc1cccnc1 | exchange of groups with methane | -0.077 | -0.249 | 4.2 |
| O=C(Oc1cccnc1)C(=Cc1ccon1)n1nccn1 + chlorine, ClCl → O=C(Oc1cnccc1Cl)C(=Cc1ccon1)n1nccn1 + hydrogen chloride, Cl | chlorination of the aromatic ring | -1.101 | -1.062 | 18.0 |